# Proton affinities of Cc1n[nH]cc1C#N, calculated (isolated molecules, 298.15 K, ±1.9 kJ/mol)

ion formed: atom, proton affinity (kJ/mol)
- Cc1[nH+][nH]cc1C#N: N, 852.7
- Cc1n[nH]cc1C#[NH+]: N, 819.7